Isomers of C11H16F2N4O2S2 (computed, gas phase, 298.15 K, ±0.013 eV)

isomer	enthalpy above the lowest of these (eV)
NS(=O)(=O)[C@@]1(CSc2cnccn2)CCNC[C@@H]1C(F)F	0.052
NS(=O)(=O)[C@@]1(CSc2cnccn2)CCNC[C@H]1C(F)F	0.000